Enthalpies of homolysis (calculated, gas phase, 298.15 K, from a machine-learned potential, ±0.5 kcal/mol):

CNC(=O)C(C)S

bond	radicals formed	enthalpy of homolysis (kcal/mol)
C-S	C[CH]C(=O)NC + sulfanyl radical, [SH]	68.4
C-C	CNC(=O)[CH]S + methyl radical, [CH3]	80.1
C-C	CN[C]=O + C[CH]S	81.5
C-H	CNC(=O)[C](C)S + hydrogen atom, [H]	87.4
S-H	CNC(=O)C(C)[S] + hydrogen atom, [H]	87.4
C-H	[CH2]NC(=O)C(C)S + hydrogen atom, [H]	93.4
C-N	methyl radical, [CH3] + CC(S)C([NH])=O	95.2
C-N	C[NH] + CC(S)[C]=O	97.7
C-H	[CH2]C(S)C(=O)NC + hydrogen atom, [H]	101.3
N-H	C[N]C(=O)C(C)S + hydrogen atom, [H]	107.5

NC1CCC(C=NO)C1

bond	radicals formed	enthalpy of homolysis (kcal/mol)
N-O	[N]=CC1CCC(N)C1 + hydroxyl radical, [OH]	61.8
C-H	NC1CC[C](C=NO)C1 + hydrogen atom, [H]	82.2
O-H	NC1CCC(C=N[O])C1 + hydrogen atom, [H]	83.9
C-N	amino radical, [NH2] + ON=CC1C[CH]CC1	85.0
C-H	N[C]1CCC(C=NO)C1 + hydrogen atom, [H]	91.5
C-C	NC1C[CH]CC1 + [CH]=NO	94.6
C-H	NC1C[CH]C(C=NO)C1 + hydrogen atom, [H]	97.3
C-H	NC1[CH]CC(C=NO)C1 + hydrogen atom, [H]	98.2
C-H	NC1[CH]C(C=NO)CC1 + hydrogen atom, [H]	98.7
N-H	[NH]C1CCC(C=NO)C1 + hydrogen atom, [H]	100.5
C-H	NC1CCC([C]=NO)C1 + hydrogen atom, [H]	104.3